Heats of reaction, computed (isolated molecules, 298.15 K, ±0.6 kcal/mol):

| reaction | type | heat of reaction (kcal/mol) | ΔG (kcal/mol) |
| --- | --- | --- | --- |
| C=Cc1ccc(Br)cn1 + Br → CC(Br)c1ccc(Br)cn1 | addition of hydrogen bromide to the C=C bond | -15.7 | -5.0 |
| C=Cc1ccc(Br)cn1 + O → CC(O)c1ccc(Br)cn1 | addition of water to the C=C bond | -11.1 | 0.2 |
| C=Cc1ccc(Br)cn1 + O → OCCc1ccc(Br)cn1 | addition of water to the C=C bond | -8.8 | 2.7 |
| C=Cc1ccc(Br)cn1 + ClCl → C=Cc1cc(Cl)c(Br)cn1 + Cl | chlorination of the aromatic ring | -27.6 | -27.0 |